Computed bonds broken and formed (gas phase, 298.15 K, bond dissociation enthalpies in kJ/mol, ±2 kJ/mol):

CC(=O)OCCC1CC1 + O -> CC(=O)OO + CCC1CC1; broken O-C in CC(=O)OCCC1CC1 373.7, O-H in O 496.4; formed O-O in CC(=O)OO 191.6, C-H in CCC1CC1 424.2; ΔH 870.1 - 615.8 = 254.3 kJ/mol

CN(C=O)CC(C)(C)C + Cl -> CN(C=O)CCl + CC(C)C; broken C-C in CN(C=O)CC(C)(C)C 333.4, Cl-H in Cl 431.1; formed C-Cl in CN(C=O)CCl 327.0, C-H in CC(C)C 404.9; ΔH 764.5 - 731.9 = 32.6 kJ/mol

N#CCSCCl + N -> N#CCSC(N)Cl + [H][H]; broken C-H in N#CCSCCl 394.0, N-H in N 448.6; formed C-N in N#CCSC(N)Cl 354.0, H-H in [H][H] 435.4; ΔH 842.6 - 789.4 = 53.2 kJ/mol

CCc1cc(Cl)on1 + CCl -> CC(C)c1cc(Cl)on1 + Cl; broken C-H in CCc1cc(Cl)on1 377.2, C-Cl in CCl 349.7; formed C-C in CC(C)c1cc(Cl)on1 333.5, H-Cl in Cl 431.1; ΔH 726.9 - 764.6 = -37.7 kJ/mol